# Conformers, computed (isolated molecules, atoms numbered as in the SMILES, hydrogens last, machine-learned potential, ±0.004 eV)

## C=Cc1c(C(N)=O)nnnc1C(=O)OC(=O)S(C)(=O)=O

conformer: shape, relative energy (eV)
1: C1-C2-C3-C4 -133°; C3-C4-C5-N6 -179°; C4-C5-N6-H24 -180°; N10-C11-C12-O13 56°; C11-C12-O14-C15 -147°, 0.000
2: C1-C2-C3-C4 -134°; C3-C4-C5-N6 -179°; C4-C5-N6-H24 0°; N10-C11-C12-O13 58°; C11-C12-O14-C15 -149°, 0.001
3: C1-C2-C3-C4 131°; C3-C4-C5-N6 -176°; C4-C5-N6-H24 -1°; N10-C11-C12-O13 129°; C11-C12-O14-C15 -39°, 0.006
4: C1-C2-C3-C4 135°; C3-C4-C5-N6 -178°; C4-C5-N6-H24 -1°; N10-C11-C12-O13 108°; C11-C12-O14-C15 170°, 0.010
5: C1-C2-C3-C4 -133°; C3-C4-C5-N6 176°; C4-C5-N6-H24 178°; N10-C11-C12-O13 54°; C11-C12-O14-C15 174°, 0.076

## C=Cc1c([C@](O)(Cl)c2ccn[nH]2)nc([C@H](C)c2cn[nH]c2)n1CO

1: C1-C2-C3-C4 -38°; C3-C4-C5-O6 -160°; C4-C5-O6-H28 -25°; C4-C5-C8-C9 -51°; N13-C14-C15-C16 14°; hydrogen bond O6-H···N13 2.00 Å, 0.000
2: C1-C2-C3-C4 -40°; C3-C4-C5-O6 -158°; C4-C5-O6-H28 -26°; C4-C5-C8-C9 -52°; N13-C14-C15-C16 12°; hydrogen bond O6-H···N13 2.01 Å, 0.001
3: C1-C2-C3-C4 143°; C3-C4-C5-O6 3°; C4-C5-O6-H28 -65°; C4-C5-C8-C9 -141°; N13-C14-C15-C16 14°; hydrogen bond N12-H···N13 2.19 Å, 0.040
4: C1-C2-C3-C4 -37°; C3-C4-C5-O6 -159°; C4-C5-O6-H28 -25°; C4-C5-C8-C9 -52°; N13-C14-C15-C16 -118°; hydrogen bond O6-H···N13 2.00 Å, 0.113
5: C1-C2-C3-C4 -37°; C3-C4-C5-O6 -158°; C4-C5-O6-H28 -27°; C4-C5-C8-C9 133°; N13-C14-C15-C16 -118°; hydrogen bond O6-H···N13 2.01 Å, 0.142